## Effects of one substituent, computed (gas phase, 298.15 K, ±0.5 kcal/mol)

### Bond dissociation enthalpy

substituent: molecule | product | bond dissociation enthalpy (kcal/mol)
cyclopropyl: C#CN1CCC(C2CC2)C1 | C#CN1C[CH]C(C2CC2)C1 + [H] | 98.0
acetoxy: C#CN1CCC(OC(C)=O)C1 | C#CN1C[CH]C(OC(C)=O)C1 + [H] | 99.0
hydroxymethyl: C#CN1CCC(CO)C1 | C#CN1C[CH]C(CO)C1 + [H] | 98.3
trifluoromethyl: C#CN1CCC(C(F)(F)F)C1 | C#CN1C[CH]C(C(F)(F)F)C1 + [H] | 99.0
methoxycarbonyl: C#CN1CCC(C(=O)OC)C1 | C#CN1C[CH]C(C(=O)OC)C1 + [H] | 98.7
ethyl: C#CN1CCC(CC)C1 | C#CN1C[CH]C(CC)C1 + [H] | 98.3
cyano: C#CN1CCC(C#N)C1 | C#CN1C[CH]C(C#N)C1 + [H] | 98.8
benzyl: C#CN1CCC(Cc2ccccc2)C1 | C#CN1C[CH]C(Cc2ccccc2)C1 + [H] | 97.9
nitro: C#CN1CCC([N+](=O)[O-])C1 | C#CN1C[CH]C([N+](=O)[O-])C1 + [H] | 98.5
amino: C#CN1CCC(N)C1 | C#CN1C[CH]C(N)C1 + [H] | 97.9
methyl: C#CN1CCC(C)C1 | C#CN1C[CH]C(C)C1 + [H] | 98.3
H: C#CN1CCCC1 | C#CN1C[CH]CC1 + [H] | 97.6
aminomethyl: C#CN1CCC(CN)C1 | C#CN1C[CH]C(CN)C1 + [H] | 98.5
carbamoyl: C#CN1CCC(C(N)=O)C1 | C#CN1C[CH]C(C(N)=O)C1 + [H] | 97.4
dimethylamino: C#CN1CCC(N(C)C)C1 | C#CN1C[CH]C(N(C)C)C1 + [H] | 99.2
bromo: C#CN1CCC(Br)C1 | C#CN1C[CH]C(Br)C1 + [H] | 95.7
isopropyl: C#CN1CCC(C(C)C)C1 | C#CN1C[CH]C(C(C)C)C1 + [H] | 98.1
phenyl: C#CN1CCC(c2ccccc2)C1 | C#CN1C[CH]C(c2ccccc2)C1 + [H] | 99.3
mercapto: C#CN1CCC(S)C1 | C#CN1C[CH]C(S)C1 + [H] | 96.5
ethynyl: C#CC1CCN(C#C)C1 | C#CC1[CH]CN(C#C)C1 + [H] | 98.9
methoxy: C#CN1CCC(OC)C1 | C#CN1C[CH]C(OC)C1 + [H] | 101.2
methylthio: C#CN1CCC(SC)C1 | C#CN1C[CH]C(SC)C1 + [H] | 96.6
chloro: C#CN1CCC(Cl)C1 | C#CN1C[CH]C(Cl)C1 + [H] | 97.6
formyl: C#CN1CCC(C=O)C1 | C#CN1C[CH]C(C=O)C1 + [H] | 98.0
fluoro: C#CN1CCC(F)C1 | C#CN1C[CH]C(F)C1 + [H] | 99.6
hydroxy: C#CN1CCC(O)C1 | C#CN1C[CH]C(O)C1 + [H] | 98.5
carboxy: C#CN1CCC(C(=O)O)C1 | C#CN1C[CH]C(C(=O)O)C1 + [H] | 98.6
acetyl: C#CN1CCC(C(C)=O)C1 | C#CN1C[CH]C(C(C)=O)C1 + [H] | 97.9
vinyl: C#CN1CCC(C=C)C1 | C#CN1C[CH]C(C=C)C1 + [H] | 98.1
methylsulfonyl: C#CN1CCC(S(C)(=O)=O)C1 | C#CN1C[CH]C(S(C)(=O)=O)C1 + [H] | 96.7
tert-butyl: C#CN1CCC(C(C)(C)C)C1 | C#CN1C[CH]C(C(C)(C)C)C1 + [H] | 97.3
acetamido: C#CN1CCC(NC(C)=O)C1 | C#CN1C[CH]C(NC(C)=O)C1 + [H] | 98.1

substituent: molecule | product | bond dissociation enthalpy (kcal/mol)
cyclobutyl: O=C(C[N+](=O)[O-])C(O)C1CCC1 | O=C([CH][N+](=O)[O-])C(O)C1CCC1 + [H] | 95.7
isopropenyl: C=C(C)C(O)C(=O)C[N+](=O)[O-] | C=C(C)C(O)C(=O)[CH][N+](=O)[O-] + [H] | 95.8
4-methoxyphenyl: COc1ccc(C(O)C(=O)C[N+](=O)[O-])cc1 | COc1ccc(C(O)C(=O)[CH][N+](=O)[O-])cc1 + [H] | 95.9
2-hydroxyethyl: O=C(C[N+](=O)[O-])C(O)CCO | O=C([CH][N+](=O)[O-])C(O)CCO + [H] | 96.4
cyanomethyl: N#CCC(O)C(=O)C[N+](=O)[O-] | N#CCC(O)C(=O)[CH][N+](=O)[O-] + [H] | 96.5
ethynyl: C#CC(O)C(=O)C[N+](=O)[O-] | C#CC(O)C(=O)[CH][N+](=O)[O-] + [H] | 95.5
H: O=C(CO)C[N+](=O)[O-] | O=C([CH][N+](=O)[O-])CO + [H] | 95.4

### Deprotonation enthalpy

substituent: molecule | product | deprotonation enthalpy (kcal/mol)
formyl: CC(C)(C)c1cccc(OCC=O)c1 | CC(C)(C)c1cccc(O[CH-]C=O)c1 | 354.9
cyano: CC(C)(C)c1cccc(OCC#N)c1 | CC(C)(C)c1cccc(O[CH-]C#N)c1 | 363.3
carbamoyl: CC(C)(C)c1cccc(OCC(N)=O)c1 | CC(C)(C)c1cccc(O[CH-]C(N)=O)c1 | 368.5
acetyl: CC(=O)COc1cccc(C(C)(C)C)c1 | CC(=O)[CH-]Oc1cccc(C(C)(C)C)c1 | 357.8
carboxy: CC(C)(C)c1cccc(OCC(=O)O)c1 | CC(C)(C)c1cccc(O[CH-]C(=O)O)c1 | 359.3
nitro: CC(C)(C)c1cccc(OC[N+](=O)[O-])c1 | CC(C)(C)c1cccc(O[CH-][N+](=O)[O-])c1 | 349.2
methylsulfonyl: CC(C)(C)c1cccc(OCS(C)(=O)=O)c1 | CC(C)(C)c1cccc(O[CH-]S(C)(=O)=O)c1 | 359.4
methoxycarbonyl: COC(=O)COc1cccc(C(C)(C)C)c1 | COC(=O)[CH-]Oc1cccc(C(C)(C)C)c1 | 363.8